Computed bond strengths of CC(C)CNS(=O)(=O)CS(C)(=O)=O (gas phase, 298.15 K, ±0.6 kcal/mol)

bond: radicals formed | bond dissociation enthalpy (kcal/mol)
C-S: [CH2]S(=O)(=O)NCC(C)C + C[S](=O)=O | 72.8
C-S: CC(C)CN[S](=O)=O + [CH2]S(C)(=O)=O | 75.4
C-S: CC(C)CNS(=O)(=O)C[S](=O)=O + [CH3] | 75.6
N-S: CC(C)C[NH] + CS(=O)(=O)C[S](=O)=O | 80.3
C-C: C[CH]C + [CH2]NS(=O)(=O)CS(C)(=O)=O | 84.8
C-C: [CH3] + C[CH]CNS(=O)(=O)CS(C)(=O)=O | 89.0
C-N: [CH2]C(C)C + CS(=O)(=O)CS([NH])(=O)=O | 94.3
C-H: CC(C)[CH]NS(=O)(=O)CS(C)(=O)=O + [H] | 95.2
C-H: C[C](C)CNS(=O)(=O)CS(C)(=O)=O + [H] | 96.8
C-H: [CH2]C(C)CNS(=O)(=O)CS(C)(=O)=O + [H] | 102.1
C-H: CC(C)CNS(=O)(=O)[CH]S(C)(=O)=O + [H] | 102.2
N-H: CC(C)C[N]S(=O)(=O)CS(C)(=O)=O + [H] | 104.4
C-H: [CH2]S(=O)(=O)CS(=O)(=O)NCC(C)C + [H] | 104.9